Molecules relaxed and distorted, calculated positions (bohr). Atoms in the order of the SMILES, hydrogens last

**C[S@@](=O)[C@H]1NC(=O)[C@H]1c1ccco1**

0.4261 hartree higher:
atom x y z
C1 -3.755 1.420 0.025
S2 -3.332 -1.205 2.655
O3 -5.607 -2.769 2.313
C4 -0.338 -3.142 1.074
N5 -1.546 -4.305 -1.390
C6 0.625 -3.234 -2.302
O7 1.298 -3.114 -4.945
C8 1.956 -2.061 0.398
C9 2.154 0.335 0.207
C10 3.070 2.288 -1.786
C11 3.187 4.413 -0.506
C12 2.823 4.052 2.255
O13 2.197 1.667 2.530
H14 -5.427 1.767 0.215
H15 -3.708 0.151 -1.751
H16 -2.148 2.338 0.025
H17 -0.888 -4.786 2.727
H18 -3.053 -5.156 -2.444
H19 2.759 -3.361 0.487
H20 3.228 1.864 -3.735
H21 4.006 6.273 -0.816
H22 2.933 5.421 3.912

Relaxed:
atom x y z
C1 -3.576 1.211 -0.033
S2 -3.401 -1.114 2.425
O3 -5.681 -2.728 2.104
C4 -0.923 -3.183 1.178
N5 -1.450 -4.107 -1.340
C6 0.720 -3.198 -2.417
O7 1.520 -3.183 -4.534
C8 1.668 -2.217 0.170
C9 2.270 0.506 0.256
C10 2.902 2.207 -1.551
C11 3.189 4.580 -0.275
C12 2.709 4.126 2.196
O13 2.152 1.638 2.568
H14 -5.387 2.129 0.285
H15 -3.572 0.294 -1.873
H16 -2.047 2.574 0.138
H17 -0.804 -4.654 2.614
H18 -2.998 -4.967 -2.040
H19 3.212 -3.374 0.898
H20 3.112 1.804 -3.532
H21 3.684 6.371 -1.094
H22 2.697 5.291 3.859

**CC/C=C\CN[N+](=O)[O-]**

Relaxed:
atom x y z
C1 3.194 3.477 -0.008
C2 2.837 0.917 1.278
C3 0.291 0.734 2.494
C4 -1.521 -0.970 2.061
C5 -1.391 -3.122 0.226
N6 -3.149 -2.851 -1.896
N7 -2.671 -0.846 -3.509
O8 -0.482 -0.192 -3.761
O9 -4.498 0.019 -4.615
H10 5.087 3.639 -0.799
H11 2.931 5.016 1.334
H12 1.835 3.707 -1.533
H13 4.279 0.684 2.739
H14 3.111 -0.586 -0.096
H15 -0.118 2.198 3.873
H16 -3.281 -0.800 3.097
H17 -1.938 -4.888 1.131
H18 0.484 -3.374 -0.556
H19 -5.005 -2.769 -1.458

0.0183 hartree higher:
atom x y z
C1 3.194 3.477 -0.008
C2 2.837 0.917 1.278
C3 0.291 0.734 2.494
C4 -1.521 -0.970 2.061
C5 -1.391 -3.122 0.226
N6 -3.149 -2.851 -1.896
N7 -2.496 -0.794 -3.531
O8 -0.482 -0.192 -3.761
O9 -4.498 0.019 -4.615
H10 5.087 3.639 -0.799
H11 2.931 5.016 1.334
H12 1.835 3.707 -1.533
H13 4.279 0.684 2.739
H14 3.111 -0.586 -0.096
H15 -0.118 2.198 3.873
H16 -3.281 -0.800 3.097
H17 -1.938 -4.888 1.131
H18 0.484 -3.374 -0.556
H19 -5.005 -2.769 -1.458